One bond to hydrogen stretched or pressed, calculated positions (Å) and forces (eV/Å, ±0.009). Atoms in the order of the SMILES, hydrogens last

molecule	bond	relaxed length (Å)	length (Å)	force on H, away from its neighbour (eV/Å)	energy above the relaxed shape (eV)
CC#C[C@H](Cl)Cc1ccc([N+](=O)[O-])cc1	C9–H23	1.079	1.402	-4.942	1.073

CC#C[C@H](Cl)Cc1ccc([N+](=O)[O-])cc1

atom x y z Fx Fy Fz
C1 -0.709 2.488 2.965 -0.009 0.010 -0.001
C2 0.301 2.106 1.985 0.041 -0.013 -0.041
C3 1.139 1.787 1.178 -0.050 0.014 0.055
C4 2.112 1.377 0.180 0.012 -0.002 -0.013
Cl5 3.357 2.662 -0.036 -0.004 -0.003 -0.001
C6 1.475 1.080 -1.181 -0.009 0.000 -0.003
C7 0.522 -0.078 -1.094 -0.006 -0.057 -0.006
C8 -0.838 0.133 -0.862 -0.268 0.108 0.052
C9 -1.714 -0.936 -0.744 -4.165 0.740 0.695
C10 -1.208 -2.221 -0.859 -0.383 -0.006 0.062
N11 -2.127 -3.359 -0.734 -0.125 0.018 0.026
O12 -1.657 -4.482 -0.845 0.021 -0.003 -0.005
O13 -3.306 -3.114 -0.525 0.030 -0.142 -0.009
C14 0.135 -2.469 -1.090 0.037 0.077 -0.009
C15 0.994 -1.386 -1.208 0.040 -0.013 0.003
H16 -0.313 2.409 3.976 0.002 -0.001 -0.002
H17 -1.579 1.839 2.887 -0.003 -0.006 0.002
H18 -1.033 3.514 2.803 0.007 -0.004 0.002
H19 2.661 0.505 0.529 0.007 -0.004 0.004
H20 2.276 0.858 -1.885 0.003 -0.002 -0.003
H21 0.963 1.978 -1.524 -0.004 0.013 -0.003
H22 -1.212 1.143 -0.770 0.025 -0.001 -0.007
H23 -3.085 -0.748 -0.517 4.824 -0.714 -0.803
H24 0.484 -3.486 -1.178 -0.012 -0.012 0.002
H25 2.046 -1.560 -1.396 -0.006 0.000 0.001